Conformers (computed, gas phase, atoms numbered as in the SMILES, hydrogens last, ±0.4 kJ/mol)

**CC(=O)C/C(O)=C/C(=O)Cc1ccc(Cl)cc1**

conformer  shape                                                                                                                     ΔE (kJ/mol)
1          C1-C2-C4-C5 81°; C2-C4-C5-O6 -75°; C4-C5-O6-H23 179°; C5-C7-C8-O9 0°; C7-C8-C10-C11 79°; hydrogen bond O6-H···O9 1.64 Å   0.00
2          C1-C2-C4-C5 37°; C2-C4-C5-O6 63°; C4-C5-O6-H23 -179°; C5-C7-C8-O9 1°; C7-C8-C10-C11 61°; hydrogen bond O6-H···O9 1.66 Å   0.55
3          C1-C2-C4-C5 -81°; C2-C4-C5-O6 75°; C4-C5-O6-H23 -179°; C5-C7-C8-O9 0°; C7-C8-C10-C11 36°; hydrogen bond O6-H···O9 1.63 Å  1.59
4          C1-C2-C4-C5 -38°; C2-C4-C5-O6 -62°; C4-C5-O6-H23 180°; C5-C7-C8-O9 0°; C7-C8-C10-C11 60°; hydrogen bond O6-H···O9 1.66 Å  1.85

**CC(=O)C/C(O)=C\C(=O)Cc1ccc(Cl)cc1**

conformer  shape                                                                                                                      ΔE (kJ/mol)
1          C1-C2-C4-C5 164°; C2-C4-C5-O6 20°; C4-C5-O6-H23 -10°; C5-C7-C8-O9 -4°; C7-C8-C10-C11 76°; hydrogen bond O6-H···O3 1.71 Å   0.00
2          C1-C2-C4-C5 152°; C2-C4-C5-O6 35°; C4-C5-O6-H23 -15°; C5-C7-C8-O9 -4°; C7-C8-C10-C11 78°; hydrogen bond O6-H···O3 1.75 Å   0.10
3          C1-C2-C4-C5 -148°; C2-C4-C5-O6 -39°; C4-C5-O6-H23 17°; C5-C7-C8-O9 2°; C7-C8-C10-C11 74°; hydrogen bond O6-H···O3 1.76 Å   0.17
4          C1-C2-C4-C5 -180°; C2-C4-C5-O6 -1°; C4-C5-O6-H23 0°; C5-C7-C8-O9 1°; C7-C8-C10-C11 76°; hydrogen bond O6-H···O3 1.70 Å     0.21
5          C1-C2-C4-C5 -161°; C2-C4-C5-O6 -23°; C4-C5-O6-H23 10°; C5-C7-C8-O9 5°; C7-C8-C10-C11 175°; hydrogen bond O6-H···O3 1.72 Å  3.07

**CC/C=C(/Br)C1CC1**

conformer  shape                                 ΔE (kJ/mol)
1          C1-C2-C3-C4 116°; C3-C4-C6-C7 -118°   0.00
2          C1-C2-C3-C4 -125°; C3-C4-C6-C7 -118°  1.01
3          C1-C2-C3-C4 120°; C3-C4-C6-C7 120°    1.11
4          C1-C2-C3-C4 -110°; C3-C4-C6-C7 -40°   13.80